# Conformers of O=S(=O)(N[C@H]1CCCO1)[C@H]1CC[C@]23SCC[C@H]2CC[C@@H]3N1 (computed, gas phase, atoms numbered as in the SMILES, hydrogens last, ±0.1 kcal/mol)

conformer: shape | relative energy (kcal/mol)
- 1: O1-S2-N4-C5 -168°; S2-N4-C5-C6 148°; O1-S2-C10-C11 64°; S2 on C10 axial; S14 on C13 equatorial; C17 on C13 axial; C19 on C20 equatorial; hydrogen bond N21-H···O9 2.03 Å | 0.00
- 2: O1-S2-N4-C5 -179°; S2-N4-C5-C6 162°; O1-S2-C10-C11 -46°; S2 on C10 axial; S14 on C13 equatorial; C17 on C13 axial; C19 on C20 equatorial | 1.30
- 3: O1-S2-N4-C5 0°; S2-N4-C5-C6 74°; O1-S2-C10-C11 66°; S2 on C10 axial; S14 on C13 equatorial; C17 on C13 axial; C19 on C20 equatorial | 4.08
- 4: O1-S2-N4-C5 -162°; S2-N4-C5-C6 150°; O1-S2-C10-C11 69°; hydrogen bond N21-H···O9 2.00 Å | 4.17
- 5: O1-S2-N4-C5 160°; S2-N4-C5-C6 129°; O1-S2-C10-C11 59°; S2 on C10 equatorial; S14 on C13 axial; C17 on C13 equatorial; C19 on C20 axial | 5.88